# Loss of hydrogen from the alcohol by substituent, calculated (gas phase, 298.15 K, from a machine-learned potential, ±3 kJ/mol)

substituent: molecule, product, reaction enthalpy (kJ/mol)
- phenoxy: O=C(CBr)CC(O)Oc1ccccc1, O=C(CBr)CC(=O)Oc1ccccc1 + [H][H], 38
- acetamido: CC(=O)NC(O)CC(=O)CBr, CC(=O)NC(=O)CC(=O)CBr + [H][H], 47
- mercapto: O=C(CBr)CC(O)S, O=C(S)CC(=O)CBr + [H][H], 48
- vinyl: C=CC(O)CC(=O)CBr, C=CC(=O)CC(=O)CBr + [H][H], 64
- 4-cyanophenyl: N#Cc1ccc(C(O)CC(=O)CBr)cc1, N#Cc1ccc(C(=O)CC(=O)CBr)cc1 + [H][H], 71
- ethynyl: C#CC(O)CC(=O)CBr, C#CC(=O)CC(=O)CBr + [H][H], 75
- H: O=C(CBr)CCO, O=CCC(=O)CBr + [H][H], 84
- cyano: N#CC(O)CC(=O)CBr, N#CC(=O)CC(=O)CBr + [H][H], 95
- carboxy: O=C(CBr)CC(O)C(=O)O, O=C(CBr)CC(=O)C(=O)O + [H][H], 96